**Isomers (computed, gas phase, 298.15 K)**

**C7H10O2S (±0.8 kJ/mol)**

isomer: enthalpy above the lowest of these (kJ/mol)
C[S@@](=O)[C@H]1CCC=C1C=O: 0.0
C[S@@](=O)[C@@H]1CCC=C1C=O: 1.3

**C5H6F3NO2 (±2 kJ/mol)**

CC(=O)[C@@H](CC(F)(F)F)N=O: 0.0
O=N[C@@H](CC(F)(F)F)[C@H]1CO1: 121.2
O=N[C@@H](C[C@H]1CO1)C(F)(F)F: 131.4

**C6H8O3 (±0.8 kJ/mol)**

C=CC[C@@H]1O[C@H]1C(=O)O: 0.0
C=CC[C@@H]1O[C@@H]1C(=O)O: 2.6